Geometry and vibrations, calculated (gas phase, Å, at the energy minimum)

COCOCP(C)C, C5H13O2P:

21
C5H13O2P
C -0.652 2.199 1.727
H -1.716 -0.892 -0.197
H 1.540 -2.699 -1.387
H -2.115 0.211 -1.534
C 0.865 0.240 -0.837
O 0.699 2.150 1.303
H -2.344 -1.524 -1.735
O 0.625 -0.053 0.534
H 1.940 0.182 -1.048
H 0.307 -2.514 -0.122
C 1.236 0.867 1.394
C -1.707 -0.767 -1.279
H -0.966 3.235 1.663
H 2.297 0.973 1.158
H -1.289 1.582 1.092
H -0.086 -3.321 -1.658
C 0.483 -2.514 -1.196
P -0.010 -0.922 -1.963
H 1.098 0.458 2.398
H -0.743 1.854 2.761
H 0.537 1.256 -1.073

Vibrational wavenumbers, cm⁻¹: 30, 59, 102, 145, 167, 184, 198, 223, 253, 256, 286, 376, 438, 614, 684, 729, 768, 786, 842, 910, 945, 957, 971, 986, 1094, 1141, 1186, 1189, 1243, 1258, 1312, 1317, 1329, 1358, 1431, 1464, 1473, 1474, 1478, 1485, 1490, 1498, 1513, 1522, 2996, 3012, 3022, 3034, 3037, 3056, 3083, 3084, 3124, 3124, 3128, 3132, 3152
Zero-point energy: 473 kJ/mol
Entropy at 298.15 K (vibrations below 60 cm^-1 counted as 60): 432.8 J/(mol K)
Rotational constants (GHz): 3.144, 0.879, 0.792

O=[N+]([O-])COc1cccnc1, C6H6N2O3:

17
C6H6N2O3
O 2.021 2.922 0.937
C -0.806 0.337 -0.153
O 2.048 1.618 -0.806
O 1.363 -0.487 0.637
H 0.734 1.029 1.896
C -1.996 -0.019 -0.781
H -2.764 0.721 -0.953
C -2.181 -1.328 -1.194
H 0.614 -2.722 -0.271
H 2.465 0.566 1.930
H -0.642 1.360 0.155
C 0.138 -0.658 0.034
C -0.130 -1.950 -0.416
C 1.583 0.683 1.310
N -1.264 -2.287 -1.018
N 1.913 1.842 0.378
H -3.096 -1.628 -1.685

Vibrational wavenumbers, cm⁻¹: 34, 48, 90, 196, 268, 321, 364, 419, 513, 543, 568, 603, 628, 717, 719, 806, 814, 904, 922, 946, 994, 1035, 1063, 1109, 1147, 1168, 1215, 1256, 1279, 1326, 1364, 1378, 1407, 1470, 1493, 1512, 1630, 1637, 1638, 3090, 3177, 3184, 3188, 3201, 3216
Zero-point energy: 327 kJ/mol
Entropy at 298.15 K (vibrations below 60 cm^-1 counted as 60): 398.4 J/(mol K)
Rotational constants (GHz): 2.880, 0.669, 0.604

O=C(CCF)COC(F)(F)F, C5H6F4O2:

17
C5H6F4O2
C -1.569 -2.221 0.709
F -2.511 -2.003 1.604
O 2.012 0.184 -1.023
H -0.797 1.340 -0.400
F -0.883 -3.311 1.065
C 0.207 1.341 0.028
F 0.204 3.689 0.143
O -0.792 -1.130 0.641
F -2.152 -2.499 -0.462
H 1.051 2.722 -1.403
H 0.067 1.261 1.108
C 0.313 -1.239 -0.260
C 0.940 2.612 -0.327
C 0.945 0.126 -0.457
H 1.925 2.648 0.134
H 1.063 -1.921 0.134
H -0.025 -1.597 -1.233

Vibrational wavenumbers, cm⁻¹: 14, 47, 77, 95, 104, 123, 189, 232, 356, 404, 436, 462, 495, 579, 626, 645, 702, 760, 860, 907, 932, 1061, 1094, 1108, 1117, 1181, 1201, 1229, 1268, 1284, 1314, 1317, 1364, 1407, 1440, 1464, 1492, 1527, 1777, 3055, 3065, 3083, 3094, 3130, 3141
Zero-point energy: 307 kJ/mol
Entropy at 298.15 K (vibrations below 60 cm^-1 counted as 60): 446.1 J/(mol K)
Rotational constants (GHz): 2.048, 0.464, 0.408